**Bond lengths and angles, computed (gas phase, atoms numbered as in the SMILES, hydrogens last)**

**CO[C@@H]1C=CCCC1**

bond   length (Å)
C1-O2  1.409
O2-C3  1.420
C3-C4  1.499
C4=C5  1.334
C5-C6  1.501
C6-C7  1.525
C7-C8  1.524
C8-C3  1.523

angle     value (degrees)
C1-O2-C3  113.0
O2-C3-C4  106.5
O2-C3-C8  113.1
C4-C3-C8  110.9
C3-C4-C5  123.5
C4-C5-C6  123.4
C5-C6-C7  111.7
C6-C7-C8  110.9
C7-C8-C3  109.7

**CO[C@@H]1C=CCC[C@@H]1B(O)O**

bond    length (Å)
C1-O2   1.415
O2-C3   1.435
C3-C4   1.499
C4=C5   1.334
C5-C6   1.500
C6-C7   1.525
C7-C8   1.535
C8-B9   1.591
B9-O10  1.358
B9-O11  1.366
C8-C3   1.531

angle       value (degrees)
C1-O2-C3    112.8
O2-C3-C4    106.4
O2-C3-C8    113.5
C4-C3-C8    111.0
C3-C4-C5    123.1
C4-C5-C6    123.4
C5-C6-C7    111.7
C6-C7-C8    111.0
C7-C8-B9    112.1
C7-C8-C3    107.8
B9-C8-C3    113.9
C8-B9-O10   123.8
C8-B9-O11   117.5
O10-B9-O11  118.7

**CO[C@@H]1C=CCC[C@H]1B(O)O**

bond    length (Å)
C1-O2   1.409
O2-C3   1.429
C3-C4   1.508
C4=C5   1.335
C5-C6   1.500
C6-C7   1.525
C7-C8   1.533
C8-B9   1.582
B9-O10  1.361
B9-O11  1.369
C8-C3   1.522

angle       value (degrees)
C1-O2-C3    112.9
O2-C3-C4    112.1
O2-C3-C8    107.0
C4-C3-C8    111.1
C3-C4-C5    122.9
C4-C5-C6    123.7
C5-C6-C7    111.7
C6-C7-C8    110.8
C7-C8-B9    113.8
C7-C8-C3    109.1
B9-C8-C3    112.7
C8-B9-O10   119.7
C8-B9-O11   123.1
O10-B9-O11  117.2

**CO[C@@H]1C=CCC[C@@H]1C(N)=O**

bond    length (Å)
C1-O2   1.414
O2-C3   1.426
C3-C4   1.499
C4=C5   1.334
C5-C6   1.500
C6-C7   1.527
C7-C8   1.530
C8-C9   1.532
C9-N10  1.354
C9=O11  1.219
C8-C3   1.534

angle       value (degrees)
C1-O2-C3    112.9
O2-C3-C4    107.3
O2-C3-C8    115.4
C4-C3-C8    110.6
C3-C4-C5    122.6
C4-C5-C6    123.4
C5-C6-C7    112.2
C6-C7-C8    111.3
C7-C8-C9    109.4
C7-C8-C3    107.1
C9-C8-C3    116.7
C8-C9-N10   116.9
C8-C9-O11   120.6
N10-C9-O11  122.4

**CO[C@@H]1C=CCC[C@H]1C(N)=O**

bond    length (Å)
C1-O2   1.413
O2-C3   1.431
C3-C4   1.504
C4=C5   1.333
C5-C6   1.498
C6-C7   1.522
C7-C8   1.523
C8-C9   1.525
C9-N10  1.359
C9=O11  1.217
C8-C3   1.528

angle       value (degrees)
C1-O2-C3    112.9
O2-C3-C4    109.8
O2-C3-C8    108.1
C4-C3-C8    111.4
C3-C4-C5    123.9
C4-C5-C6    123.1
C5-C6-C7    111.5
C6-C7-C8    111.0
C7-C8-C9    110.5
C7-C8-C3    110.0
C9-C8-C3    111.8
C8-C9-N10   114.9
C8-C9-O11   122.4
N10-C9-O11  122.6

**CO[C@@H]1C=CCC[C@@H]1CCl**

bond     length (Å)
C1-O2    1.410
O2-C3    1.425
C3-C4    1.506
C4=C5    1.335
C5-C6    1.499
C6-C7    1.523
C7-C8    1.527
C8-C9    1.514
C9-Cl10  1.791
C8-C3    1.524

angle       value (degrees)
C1-O2-C3    113.0
O2-C3-C4    112.0
O2-C3-C8    107.2
C4-C3-C8    111.0
C3-C4-C5    123.0
C4-C5-C6    123.5
C5-C6-C7    111.7
C6-C7-C8    110.2
C7-C8-C9    110.1
C7-C8-C3    109.5
C9-C8-C3    112.3
C8-C9-Cl10  112.0